Computed electron affinities of radicals (isolated molecules, 298.15 K, ±0.5 kcal/mol)

radical: anion; electron affinity (kcal/mol)
[C]#CCNc1cccc(O)c1: [C-]#CCNc1cccc(O)c1; 76.7
C#CC[N]c1cccc(O)c1: C#CC[N-]c1cccc(O)c1; 44.7
C#CCNc1cccc([O])c1: C#CCNc1cccc([O-])c1; 52.5
COc1ccc([CH]C(=O)N(C)CCl)cc1: COc1ccc([CH-]C(=O)N(C)CCl)cc1; 49.0
N[CH]C(=O)C(=O)O: N[CH-]C(=O)C(=O)O; 47.5
CC(C)(C)C1CCCC(C2CC2)[N]1: CC(C)(C)C1CCCC(C2CC2)[N-]1; 25.7